Vibrations, calculated (gas phase, harmonic)

NCN(C(=O)c1cccc2ccccc12)c1cscn1, C15H13N3OS:

Frequencies (harmonic, cm-1): 27, 35, 51, 56, 117, 132, 139, 154, 175, 188, 267, 289, 322, 356, 383, 396, 422, 447, 471, 478, 506, 516, 528, 555, 607, 649, 664, 689, 697, 733, 747, 752, 769, 794, 807, 817, 834, 835, 866, 874, 881, 902, 916, 928, 944, 975, 991, 1000, 1024, 1042, 1076, 1099, 1147, 1162, 1165, 1182, 1194, 1218, 1233, 1243, 1273, 1298, 1342, 1368, 1397, 1411, 1415, 1425, 1441, 1471, 1476, 1496, 1499, 1550, 1554, 1629, 1639, 1662, 1670, 1710, 3113, 3170, 3175, 3178, 3179, 3186, 3194, 3205, 3207, 3236, 3312, 3520, 3614
Zero-point energy: 6.973 eV
Entropy at 298.15 K (vibrations below 60 cm^-1 counted as 60): 542.9 J/(mol K)
Rotational constants (GHz): 0.700, 0.185, 0.172

C[C@@H]1CSC[C@@H]2SC[C@@H]3C[C@@H](C#N)CCC[C@@]312, C14H21NS2:

Frequencies (harmonic, cm-1): 50, 92, 105, 123, 133, 167, 186, 205, 222, 257, 267, 292, 307, 320, 343, 348, 354, 382, 431, 472, 502, 512, 534, 544, 566, 580, 618, 663, 705, 744, 760, 778, 803, 834, 850, 877, 887, 917, 927, 958, 970, 980, 1004, 1029, 1047, 1054, 1065, 1087, 1092, 1107, 1124, 1134, 1148, 1165, 1180, 1199, 1228, 1246, 1255, 1260, 1267, 1272, 1282, 1303, 1314, 1320, 1329, 1338, 1358, 1365, 1378, 1382, 1388, 1394, 1408, 1415, 1418, 1465, 1475, 1490, 1496, 1500, 1510, 1513, 1522, 1530, 2288, 2991, 2998, 3032, 3038, 3041, 3041, 3044, 3047, 3051, 3054, 3065, 3076, 3077, 3078, 3094, 3100, 3103, 3105, 3115, 3133, 3153
Zero-point energy: 8.998 eV
Entropy at 298.15 K (vibrations below 60 cm^-1 counted as 60): 517.7 J/(mol K)
Rotational constants (GHz): 0.705, 0.271, 0.259

C[C@@H]1CSC[C@@H]2SC[C@@H]3C[C@@H](C#N)CCC[C@]312, C14H21NS2:

Frequencies (harmonic, cm-1): 48, 63, 103, 114, 162, 185, 190, 196, 234, 257, 274, 290, 302, 312, 320, 352, 362, 409, 430, 438, 452, 493, 503, 539, 563, 586, 620, 671, 727, 763, 778, 796, 824, 848, 866, 870, 889, 907, 916, 939, 959, 991, 1003, 1005, 1035, 1063, 1075, 1092, 1104, 1108, 1133, 1143, 1153, 1176, 1180, 1189, 1208, 1222, 1246, 1263, 1267, 1274, 1288, 1292, 1310, 1311, 1344, 1345, 1354, 1356, 1374, 1381, 1388, 1397, 1407, 1414, 1418, 1471, 1490, 1494, 1497, 1500, 1505, 1517, 1520, 1523, 2287, 3008, 3018, 3024, 3035, 3041, 3043, 3047, 3048, 3054, 3060, 3062, 3069, 3090, 3091, 3094, 3100, 3109, 3114, 3121, 3124, 3138
Zero-point energy: 8.998 eV
Entropy at 298.15 K (vibrations below 60 cm^-1 counted as 60): 520.1 J/(mol K)
Rotational constants (GHz): 0.699, 0.285, 0.243

C[C@@H]1CSC[C@H]2SC[C@@H]3C[C@@H](C#N)CCC[C@]312, C14H21NS2:

Frequencies (harmonic, cm-1): 42, 68, 92, 150, 160, 175, 183, 212, 219, 247, 251, 272, 286, 320, 327, 343, 379, 420, 430, 450, 486, 509, 530, 558, 581, 599, 640, 665, 718, 757, 759, 775, 798, 836, 857, 868, 883, 898, 927, 936, 961, 980, 988, 1009, 1039, 1053, 1065, 1081, 1097, 1103, 1116, 1132, 1148, 1169, 1181, 1187, 1206, 1233, 1245, 1254, 1258, 1272, 1290, 1301, 1312, 1319, 1345, 1351, 1357, 1362, 1370, 1375, 1384, 1396, 1406, 1414, 1418, 1469, 1479, 1490, 1494, 1498, 1505, 1505, 1512, 1531, 2286, 3025, 3037, 3039, 3043, 3044, 3048, 3051, 3053, 3056, 3061, 3068, 3071, 3080, 3093, 3096, 3098, 3103, 3114, 3116, 3118, 3132
Zero-point energy: 8.995 eV
Entropy at 298.15 K (vibrations below 60 cm^-1 counted as 60): 519.3 J/(mol K)
Rotational constants (GHz): 0.632, 0.291, 0.251

CCCC=C=CC(F)(F)F, C7H9F3:

Frequencies (harmonic, cm-1): 32, 48, 57, 91, 126, 206, 243, 280, 325, 364, 447, 461, 536, 573, 577, 699, 748, 761, 858, 872, 894, 912, 988, 1068, 1116, 1124, 1153, 1173, 1174, 1257, 1291, 1308, 1329, 1344, 1392, 1419, 1474, 1489, 1501, 1508, 1516, 2042, 3029, 3036, 3038, 3069, 3093, 3113, 3120, 3147, 3189
Zero-point energy: 4.005 eV
Entropy at 298.15 K (vibrations below 60 cm^-1 counted as 60): 437.1 J/(mol K)
Rotational constants (GHz): 3.729, 0.432, 0.425

O=C(N[C@@H]1CCC[C@H]2CNC[C@@H]21)c1cc2nncnc2cn1, C15H18N6O:

Frequencies (harmonic, cm-1): 20, 23, 50, 65, 73, 96, 119, 163, 178, 192, 233, 248, 272, 288, 330, 356, 383, 399, 412, 450, 477, 499, 507, 537, 555, 571, 586, 601, 634, 654, 674, 696, 748, 790, 804, 821, 833, 835, 860, 872, 893, 930, 932, 939, 953, 959, 973, 984, 986, 1003, 1020, 1021, 1065, 1085, 1093, 1105, 1125, 1130, 1145, 1151, 1157, 1193, 1214, 1235, 1243, 1260, 1264, 1276, 1286, 1303, 1317, 1321, 1330, 1335, 1364, 1368, 1374, 1374, 1388, 1395, 1408, 1422, 1434, 1444, 1459, 1486, 1489, 1495, 1506, 1520, 1530, 1550, 1568, 1609, 1653, 1742, 2977, 2993, 3006, 3014, 3022, 3036, 3044, 3072, 3076, 3080, 3088, 3088, 3090, 3180, 3213, 3225, 3580, 3604
Zero-point energy: 8.995 eV
Entropy at 298.15 K (vibrations below 60 cm^-1 counted as 60): 568.7 J/(mol K)
Rotational constants (GHz): 0.664, 0.130, 0.127